Computed isomers (isolated molecules, 298.15 K):

**C5H10N2O3S (±0.009 eV)**

isomer	ΔH relative to the lowest isomer listed (eV)
CS(=O)(=O)C/N=C/CC(N)=O	0.000
CS(=O)(=O)C/N=C\CC(N)=O	0.090

**C8H15NOSi (±0.009 eV)**

isomer	ΔH relative to the lowest isomer listed (eV)
C=CCC(=O)/N=C\[Si](C)(C)C	0.000
C=CCC(=O)/N=C/[Si](C)(C)C	0.017

**C7H12F3NOS (±0.02 eV)**

isomer	ΔH relative to the lowest isomer listed (eV)
CS[C@@H]1CC[C@H](OC(F)(F)F)CN1	0.000
CN[C@@H]1CC[C@@H](OC(F)(F)F)CS1	0.028
CC[C@@H]1SOC[C@@]1(CN)C(F)(F)F	0.821
CS[C@@]1(CCO)C[C@@H](F)N1C(F)F	1.210

**C14H20O (±0.03 eV)**

isomer	ΔH relative to the lowest isomer listed (eV)
CCc1cccc(C(=O)CC(C)(C)C)c1	0.000
CC(C)CC(=O)c1cccc(C(C)C)c1	0.002

**C10H18N4O4S (±0.013 eV)**

isomer	ΔH relative to the lowest isomer listed (eV)
NS(=O)(=O)[C@H]1C[C@@H](NC(=O)N[C@@H]2C[C@@]3(O)C[C@H]3N2)C1	0.000
NS(=O)(=O)[C@H]1C[C@@H](NC(=O)N[C@@H]2C[C@]3(O)C[C@@H]3N2)C1	0.051

**C13H16N2O2S (±0.012 eV)**

isomer	ΔH relative to the lowest isomer listed (eV)
C=C[C@@H](S/C=C/N(C)C)c1ccc([N+](=O)[O-])cc1	0.000
C=C[C@@H](S/C=C\N(C)C)c1ccc([N+](=O)[O-])cc1	0.143